Computed enthalpies of isomers of C11H22N2O2 (gas phase, 298.15 K, ±0.2 kcal/mol)

| isomer | relative enthalpy (kcal/mol) |
| --- | --- |
| CON[C@H]1C[C@@H]2CCCC[C@H]2C[C@@H]1NO | 5.3 |
| CON[C@H]1C[C@H]2CCCC[C@H]2C[C@H]1NO | 2.3 |
| CON[C@H]1C[C@H]2CCCC[C@H]2C[C@@H]1NO | 1.6 |
| CON[C@H]1C[C@H]2CCCC[C@@H]2C[C@H]1NO | 0.0 |